# Calculated enthalpies of homolysis (isolated molecules, 298.15 K, some bonds left out, from a machine-learned potential, ±0.5 kcal/mol)

## CC(C)CC(C)(C)S

bond,radicals formed,enthalpy of homolysis (kcal/mol)
C-S,C[C](C)CC(C)C + sulfanyl radical ([SH]),70.8
C-C,[CH2]C(C)C + C[C](C)S,80.6
C-C,C[C](S)CC(C)C + methyl radical ([CH3]),80.7
C-C,isopropyl radical (C[CH]C) + [CH2]C(C)(C)S,84.2
C-C,methyl radical ([CH3]) + C[CH]CC(C)(C)S,86.2
S-H,CC(C)CC(C)(C)[S] + hydrogen atom ([H]),87.7
C-H,C[C](C)CC(C)(C)S + hydrogen atom ([H]),94.9
C-H,CC(C)[CH]C(C)(C)S + hydrogen atom ([H]),96.1
C-H,[CH2]C(C)(S)CC(C)C + hydrogen atom ([H]),100.0
C-H,[CH2]C(C)CC(C)(C)S + hydrogen atom ([H]),101.0

## CCC(C)(C)CC(C)C

bond,radicals formed,enthalpy of homolysis (kcal/mol)
C-C,ethyl radical ([CH2]C) + C[C](C)CC(C)C,82.3
C-C,CC[C](C)C + [CH2]C(C)C,83.2
C-C,CC[C](C)CC(C)C + methyl radical ([CH3]),84.0
C-C,[CH2]C(C)(C)CC + isopropyl radical (C[CH]C),85.2
C-C,C[CH]CC(C)(C)CC + methyl radical ([CH3]),85.3
C-C,methyl radical ([CH3]) + [CH2]C(C)(C)CC(C)C,87.9
C-H,CCC(C)(C)C[C](C)C + hydrogen atom ([H]),94.6
C-H,CCC(C)(C)[CH]C(C)C + hydrogen atom ([H]),97.8
C-H,[CH2]C(C)CC(C)(C)CC + hydrogen atom ([H]),100.6
C-H,[CH2]C(C)(CC)CC(C)C + hydrogen atom ([H]),100.9
C-H,[CH2]CC(C)(C)CC(C)C + hydrogen atom ([H]),100.9

## CCC(C)(C)CC(N)=O

bond,radicals formed,enthalpy of homolysis (kcal/mol)
C-C,CC[C](C)C + [CH2]C(N)=O,83.0
C-C,ethyl radical ([CH2]C) + C[C](C)CC(N)=O,85.0
C-C,CC[C](C)CC(N)=O + methyl radical ([CH3]),86.3
C-C,[CH2]C(C)(C)CC + N[C]=O,87.7
C-C,methyl radical ([CH3]) + [CH2]C(C)(C)CC(N)=O,90.0
C-H,CCC(C)(C)[CH]C(N)=O + hydrogen atom ([H]),94.8
C-N,CCC(C)(C)C[C]=O + amino radical ([NH2]),97.9
C-H,C[CH]C(C)(C)CC(N)=O + hydrogen atom ([H]),99.0
C-H,[CH2]CC(C)(C)CC(N)=O + hydrogen atom ([H]),100.6
C-H,[CH2]C(C)(CC)CC(N)=O + hydrogen atom ([H]),101.8
N-H,CCC(C)(C)CC([NH])=O + hydrogen atom ([H]),111.8

## CCC(C)(C)CCN

bond,radicals formed,enthalpy of homolysis (kcal/mol)
C-C,[CH2]C(C)(C)CC + [CH2]N,81.7
C-C,ethyl radical ([CH2]C) + C[C](C)CCN,84.5
C-N,[CH2]CC(C)(C)CC + amino radical ([NH2]),84.5
C-C,CC[C](C)C + [CH2]CN,85.4
C-C,CC[C](C)CCN + methyl radical ([CH3]),85.9
C-C,methyl radical ([CH3]) + [CH2]C(C)(C)CCN,89.6
C-H,CCC(C)(C)C[CH]N + hydrogen atom ([H]),91.3
C-H,C[CH]C(C)(C)CCN + hydrogen atom ([H]),98.5
C-H,CCC(C)(C)[CH]CN + hydrogen atom ([H]),99.1
N-H,CCC(C)(C)CC[NH] + hydrogen atom ([H]),99.5
C-H,[CH2]CC(C)(C)CCN + hydrogen atom ([H]),100.9
C-H,[CH2]C(C)(CC)CCN + hydrogen atom ([H]),102.0

## CCC(C)(C)CS

bond,radicals formed,enthalpy of homolysis (kcal/mol)
C-S,[CH2]C(C)(C)CC + sulfanyl radical ([SH]),76.0
C-C,CC[C](C)C + [CH2]S,81.0
C-C,ethyl radical ([CH2]C) + C[C](C)CS,83.9
C-C,CC[C](C)CS + methyl radical ([CH3]),85.4
S-H,CCC(C)(C)C[S] + hydrogen atom ([H]),86.6
C-C,methyl radical ([CH3]) + [CH2]C(C)(C)CS,89.4
C-H,CCC(C)(C)[CH]S + hydrogen atom ([H]),94.6
C-H,C[CH]C(C)(C)CS + hydrogen atom ([H]),98.8
C-H,[CH2]CC(C)(C)CS + hydrogen atom ([H]),100.7
C-H,[CH2]C(C)(CC)CS + hydrogen atom ([H]),102.2

## CCCC(C)(C)C(=O)O

bond,radicals formed,enthalpy of homolysis (kcal/mol)
C-C,[CH2]CC + C[C](C)C(=O)O,79.0
C-C,CCC[C](C)C(=O)O + methyl radical ([CH3]),79.9
C-C,ethyl radical ([CH2]C) + [CH2]C(C)(C)C(=O)O,89.2
C-C,methyl radical ([CH3]) + [CH2]CC(C)(C)C(=O)O,89.4
C-C,CCC[C](C)C + O=[C]O,89.8
C-H,C[CH]CC(C)(C)C(=O)O + hydrogen atom ([H]),98.5
C-H,CC[CH]C(C)(C)C(=O)O + hydrogen atom ([H]),99.5
C-H,[CH2]CCC(C)(C)C(=O)O + hydrogen atom ([H]),101.9
C-H,[CH2]C(C)(CCC)C(=O)O + hydrogen atom ([H]),102.4
C-O,CCCC(C)(C)[C]=O + hydroxyl radical ([OH]),108.4
O-H,CCCC(C)(C)C([O])=O + hydrogen atom ([H]),108.6